Distorted molecules: calculated positions (Å) and forces (kJ/mol/Å, ±0.9); atoms in the order of the SMILES, hydrogens last

## C=C[C@H](N/C=C/SC)C(=O)OC

Energy above the relaxed shape: 134.4 kJ/mol

atom,x (Å),y (Å),z (Å),Fx (kJ/mol/Å),Fy (kJ/mol/Å),Fz (kJ/mol/Å)
C1,0.378,-0.990,1.864,0.1,4.2,-1.1
C2,-0.317,-1.241,0.760,-6.1,-8.1,2.8
C3,-0.792,-0.165,-0.191,-35.3,50.8,10.3
N4,-0.345,1.156,0.140,6.6,7.7,2.0
C5,0.880,1.614,-0.284,-1.3,-5.0,0.9
C6,1.890,0.860,-0.755,0.5,-0.3,-1.2
S7,3.352,1.612,-1.354,0.4,-0.6,-0.9
C8,4.549,1.011,-0.142,2.4,-0.2,0.1
C9,-2.311,-0.147,-0.248,-417.0,499.5,102.5
O10,-3.122,1.022,0.001,470.3,-690.8,-147.2
O11,-2.799,-1.347,-0.565,13.0,153.1,38.4
C12,-4.231,-1.409,-0.629,-32.8,-7.5,-2.4
H13,0.701,-1.794,2.508,0.3,-0.9,-0.8
H14,0.641,0.023,2.136,-0.8,-0.1,-0.2
H15,-0.574,-2.254,0.479,0.1,-0.6,0.4
H16,-0.450,-0.438,-1.201,-4.9,-1.3,-4.2
H17,-1.089,1.830,0.208,-8.8,-2.9,-0.2
H18,1.010,2.684,-0.201,-1.0,1.3,0.1
H19,1.813,-0.218,-0.819,0.7,-0.8,-0.1
H20,4.316,1.394,0.849,-0.3,0.4,0.7
H21,4.561,-0.077,-0.124,0.1,1.0,-0.5
H22,5.528,1.372,-0.450,-1.6,-0.7,0.2
H23,-4.660,-1.119,0.325,6.2,2.0,-1.3
H24,-4.600,-0.745,-1.406,6.2,1.7,2.4
H25,-4.465,-2.441,-0.861,2.7,-1.9,-0.7

## CSCC(=N)OCCC(=O)O

Energy above the relaxed shape: 58.2 kJ/mol

atom,x (Å),y (Å),z (Å),Fx (kJ/mol/Å),Fy (kJ/mol/Å),Fz (kJ/mol/Å)
C1,3.555,0.063,1.736,-0.9,0.1,2.0
S2,3.605,0.249,-0.056,-10.0,-4.8,3.4
C3,2.046,1.102,-0.294,100.1,160.3,-19.5
C4,0.827,0.371,-0.082,-40.8,-856.7,30.7
N5,0.739,-1.017,-0.034,8.1,442.2,-14.8
O6,-0.259,1.041,0.058,-125.5,216.0,12.4
C7,-1.511,0.382,0.277,-2.2,-31.2,4.9
C8,-2.074,-0.154,-1.022,9.9,0.5,-7.1
C9,-3.432,-0.752,-0.812,-3.8,0.0,3.6
O10,-4.033,-0.773,0.231,1.6,0.7,-0.7
O11,-3.929,-1.280,-1.948,0.6,1.3,0.5
H12,3.536,1.038,2.219,0.7,0.1,-0.5
H13,4.463,-0.461,2.025,0.5,0.8,-1.2
H14,2.692,-0.524,2.041,-0.6,-0.9,-2.1
H15,1.988,1.976,0.355,27.0,24.8,-5.1
H16,2.041,1.466,-1.322,13.6,12.9,-3.6
H17,1.671,-1.409,-0.151,7.1,25.6,-1.5
H18,-2.162,1.142,0.699,5.6,4.4,-2.3
H19,-1.379,-0.423,0.996,7.2,2.7,-2.7
H20,-2.161,0.642,-1.764,-0.7,-1.5,0.4
H21,-1.416,-0.917,-1.436,0.6,1.8,3.2
H22,-4.798,-1.637,-1.722,1.9,0.7,0.0